Effects of one substituent (calculated, isolated molecules, 298.15 K, ±2 kJ/mol)

Deprotonation enthalpy:

{"substituent": "carbamoyl", "molecule": "C[Si](C)(C)CC(=O)CC(N)=O", "product": "C[Si](C)(C)CC(=O)[CH-]C(N)=O", "deprotonation_enthalpy_kj_per_mol": 1424.2}
{"substituent": "carboxymethyl", "molecule": "C[Si](C)(C)CC(=O)CCC(=O)O", "product": "C[Si](C)(C)CC(=O)[CH-]CC(=O)O", "deprotonation_enthalpy_kj_per_mol": 1432.0}
{"substituent": "4-chlorophenyl", "molecule": "C[Si](C)(C)CC(=O)Cc1ccc(Cl)cc1", "product": "C[Si](C)(C)CC(=O)[CH-]c1ccc(Cl)cc1", "deprotonation_enthalpy_kj_per_mol": 1437.1}
{"substituent": "2-thienyl", "molecule": "C[Si](C)(C)CC(=O)Cc1cccs1", "product": "C[Si](C)(C)CC(=O)[CH-]c1cccs1", "deprotonation_enthalpy_kj_per_mol": 1463.8}
{"substituent": "cyanomethyl", "molecule": "C[Si](C)(C)CC(=O)CCC#N", "product": "C[Si](C)(C)CC(=O)[CH-]CC#N", "deprotonation_enthalpy_kj_per_mol": 1472.8}
{"substituent": "ethyl", "molecule": "CCCC(=O)C[Si](C)(C)C", "product": "CC[CH-]C(=O)C[Si](C)(C)C", "deprotonation_enthalpy_kj_per_mol": 1523.9}
{"substituent": "H", "molecule": "CC(=O)C[Si](C)(C)C", "product": "[CH2-]C(=O)C[Si](C)(C)C", "deprotonation_enthalpy_kj_per_mol": 1530.0}

Proton affinity:

{"substituent": "cyano", "molecule": "N#CN1CCOC(C=O)C1", "product": "N#C[NH+]1CCOC(C=O)C1", "proton_affinity_kj_per_mol": 802.7}
{"substituent": "nitro", "molecule": "O=CC1CN([N+](=O)[O-])CCO1", "product": "O=CC1C[NH+]([N+](=O)[O-])CCO1", "proton_affinity_kj_per_mol": 819.4}
{"substituent": "ethynyl", "molecule": "C#CN1CCOC(C=O)C1", "product": "C#C[NH+]1CCOC(C=O)C1", "proton_affinity_kj_per_mol": 849.6}
{"substituent": "trifluoromethyl", "molecule": "O=CC1CN(C(F)(F)F)CCO1", "product": "O=CC1C[NH+](C(F)(F)F)CCO1", "proton_affinity_kj_per_mol": 850.8}
{"substituent": "fluoro", "molecule": "O=CC1CN(F)CCO1", "product": "O=CC1C[NH+](F)CCO1", "proton_affinity_kj_per_mol": 862.4}
{"substituent": "chloro", "molecule": "O=CC1CN(Cl)CCO1", "product": "O=CC1C[NH+](Cl)CCO1", "proton_affinity_kj_per_mol": 876.1}
{"substituent": "bromo", "molecule": "O=CC1CN(Br)CCO1", "product": "O=CC1C[NH+](Br)CCO1", "proton_affinity_kj_per_mol": 888.0}
{"substituent": "mercapto", "molecule": "O=CC1CN(S)CCO1", "product": "O=CC1C[NH+](S)CCO1", "proton_affinity_kj_per_mol": 888.0}
{"substituent": "methylthio", "molecule": "CSN1CCOC(C=O)C1", "product": "CS[NH+]1CCOC(C=O)C1", "proton_affinity_kj_per_mol": 893.7}
{"substituent": "hydroxy", "molecule": "O=CC1CN(O)CCO1", "product": "O=CC1C[NH+](O)CCO1", "proton_affinity_kj_per_mol": 894.3}
{"substituent": "amino", "molecule": "NN1CCOC(C=O)C1", "product": "N[NH+]1CCOC(C=O)C1", "proton_affinity_kj_per_mol": 903.3}
{"substituent": "acetoxy", "molecule": "CC(=O)ON1CCOC(C=O)C1", "product": "CC(=O)O[NH+]1CCOC(C=O)C1", "proton_affinity_kj_per_mol": 904.1}
{"substituent": "methoxy", "molecule": "CON1CCOC(C=O)C1", "product": "CO[NH+]1CCOC(C=O)C1", "proton_affinity_kj_per_mol": 911.2}
{"substituent": "hydroxymethyl", "molecule": "O=CC1CN(CO)CCO1", "product": "O=CC1C[NH+](CO)CCO1", "proton_affinity_kj_per_mol": 915.6}
{"substituent": "vinyl", "molecule": "C=CN1CCOC(C=O)C1", "product": "C=C[NH+]1CCOC(C=O)C1", "proton_affinity_kj_per_mol": 917.1}
{"substituent": "acetamido", "molecule": "CC(=O)NN1CCOC(C=O)C1", "product": "CC(=O)N[NH+]1CCOC(C=O)C1", "proton_affinity_kj_per_mol": 920.8}
{"substituent": "H", "molecule": "O=CC1CNCCO1", "product": "O=CC1C[NH2+]CCO1", "proton_affinity_kj_per_mol": 925.5}
{"substituent": "ethyl", "molecule": "CCN1CCOC(C=O)C1", "product": "CC[NH+]1CCOC(C=O)C1", "proton_affinity_kj_per_mol": 937.1}
{"substituent": "dimethylamino", "molecule": "CN(C)N1CCOC(C=O)C1", "product": "CN(C)[NH+]1CCOC(C=O)C1", "proton_affinity_kj_per_mol": 942.0}
{"substituent": "phenyl", "molecule": "O=CC1CN(c2ccccc2)CCO1", "product": "O=CC1C[NH+](c2ccccc2)CCO1", "proton_affinity_kj_per_mol": 942.1}
{"substituent": "aminomethyl", "molecule": "NCN1CCOC(C=O)C1", "product": "NC[NH+]1CCOC(C=O)C1", "proton_affinity_kj_per_mol": 944.2}
{"substituent": "methyl", "molecule": "CN1CCOC(C=O)C1", "product": "C[NH+]1CCOC(C=O)C1", "proton_affinity_kj_per_mol": 944.2}
{"substituent": "cyclopropyl", "molecule": "O=CC1CN(C2CC2)CCO1", "product": "O=CC1C[NH+](C2CC2)CCO1", "proton_affinity_kj_per_mol": 946.3}
{"substituent": "isopropyl", "molecule": "CC(C)N1CCOC(C=O)C1", "product": "CC(C)[NH+]1CCOC(C=O)C1", "proton_affinity_kj_per_mol": 947.0}
{"substituent": "benzyl", "molecule": "O=CC1CN(Cc2ccccc2)CCO1", "product": "O=CC1C[NH+](Cc2ccccc2)CCO1", "proton_affinity_kj_per_mol": 961.5}
{"substituent": "tert-butyl", "molecule": "CC(C)(C)N1CCOC(C=O)C1", "product": "CC(C)(C)[NH+]1CCOC(C=O)C1", "proton_affinity_kj_per_mol": 970.9}